Calculated electron affinities of radicals (isolated molecules, 298.15 K, from a machine-learned potential, ±0.7 kcal/mol):

radical: anion; electron affinity (kcal/mol)
C#CN(C(=O)c1nccc(C([CH2])=O)n1)C1CCCCCC1C(F)F: C#CN(C(=O)c1nccc(C([CH2-])=O)n1)C1CCCCCC1C(F)F; 60.0
[C]#CN(C)C(O)(c1ncc[nH]1)c1ccncc1CC1CCC1: [C-]#CN(C)C(O)(c1ncc[nH]1)c1ccncc1CC1CCC1; 68.5
[C]#CN(C(=O)c1ccncc1)C1CC1: [C-]#CN(C(=O)c1ccncc1)C1CC1; 74.2
[C]#CN(C(=O)c1nccc(C(C)=O)n1)C1CCCCCC1C(F)F: [C-]#CN(C(=O)c1nccc(C(C)=O)n1)C1CCCCCC1C(F)F; 78.3
C#CN(C)C([O])(c1ncc[nH]1)c1ccncc1CC1CCC1: C#CN(C)C([O-])(c1ncc[nH]1)c1ccncc1CC1CCC1; 81.4
C#CN(C)C(O)(C1=NC=C[N]1)c1ccncc1CC1CCC1: C#CN(C)C(O)(c1ncc[n-]1)c1ccncc1CC1CCC1; 81.7